## Calculated heats of reaction (isolated molecules, 298.15 K, ±3 kJ/mol)

{"reaction": "CN=C=O + chlorine (ClCl) = O=C=NCCl + hydrogen chloride (Cl)", "type": "chlorination of a saturated carbon", "reaction_enthalpy_kj_per_mol": -113.7}
{"reaction": "C#CCC(Br)CO + methane (C) = C#CCCBr + ethanol (CCO)", "type": "exchange of groups with methane", "reaction_enthalpy_kj_per_mol": 26.9}
{"reaction": "C#CCC(Br)CO = C#CCC(=C)Br + water (O)", "type": "loss of water", "reaction_enthalpy_kj_per_mol": 46.0}
{"reaction": "C#CCC(Br)CO = C#CCC(Br)C=O + hydrogen ([H][H])", "type": "loss of hydrogen from the alcohol", "reaction_enthalpy_kj_per_mol": 88.6}
{"reaction": "C#CCC(Br)CO + chlorine (ClCl) = C#CCC(Br)C(O)Cl + hydrogen chloride (Cl)", "type": "chlorination of a saturated carbon", "reaction_enthalpy_kj_per_mol": -134.6}
{"reaction": "COCCN(C)C(C)=O + chlorine (ClCl) = COCCN(C)C(=O)CCl + hydrogen chloride (Cl)", "type": "chlorination of a saturated carbon", "reaction_enthalpy_kj_per_mol": -104.4}
{"reaction": "COCCN(C)C(C)=O + methane (C) = CC(=O)N(C)C + CCOC", "type": "exchange of groups with methane", "reaction_enthalpy_kj_per_mol": 20.8}
{"reaction": "COCCN(C)C(C)=O + water (O) = acetic acid (CC(=O)O) + CNCCOC", "type": "hydrolysis of the C(=O)-N bond", "reaction_enthalpy_kj_per_mol": 22.3}
{"reaction": "COCCN(C)C(C)=O + methane (C) = CCN(C)C(C)=O + dimethyl ether (COC)", "type": "exchange of groups with methane", "reaction_enthalpy_kj_per_mol": 26.8}
{"reaction": "NCC1CCC1C(N)=O + chlorine (ClCl) = NCC1CCC1(Cl)C(N)=O + hydrogen chloride (Cl)", "type": "chlorination of a saturated carbon", "reaction_enthalpy_kj_per_mol": -125.5}
{"reaction": "NCC1CCC1C(N)=O + chlorine (ClCl) = NCC1C(Cl)CC1C(N)=O + hydrogen chloride (Cl)", "type": "chlorination of a saturated carbon", "reaction_enthalpy_kj_per_mol": -134.0}
{"reaction": "NCC1CCC1C(N)=O + methane (C) = CC1CCC1CN + formamide (NC=O)", "type": "exchange of groups with methane", "reaction_enthalpy_kj_per_mol": 52.0}
{"reaction": "NCC1CCC1C(N)=O + methane (C) = CC1CCC1C(N)=O + methylamine (CN)", "type": "exchange of groups with methane", "reaction_enthalpy_kj_per_mol": 34.1}